# Computed geometry and vibrations (gas phase, Å, at the energy minimum)

## NN[C@@H]1C[C@](N)(C(N)=O)CC[C@](C(=O)C=O)(C(F)(F)F)N1, C10H16F3N5O3

37
NN[C@@H]1C[C@](N)(C(N)=O)CC[C@](C(=O)C=O)(C(F)(F)F)N1
H -0.9201 -3.8610 1.3728
O -1.0115 0.6086 2.8429
O 1.2123 0.9430 -3.5519
H -1.4161 -2.7743 -0.8316
N 0.8136 -0.9163 0.5325
C 0.8969 0.2510 1.3881
O 1.0875 -2.0367 3.4065
C -0.4000 -0.6441 -1.5744
F 2.4037 1.1845 2.9342
H -2.2396 -2.8994 1.2212
N -1.2267 -2.9173 1.1855
H -1.6688 2.4065 -1.3253
H -0.6450 1.6314 0.8503
H 0.4979 -1.0701 -2.0195
C 2.3637 0.4464 1.8077
C 0.0674 1.1339 -3.1870
N -0.9166 1.5641 -4.0077
H -1.2690 -0.5818 0.4096
H 1.6790 1.1278 -1.0762
C -0.4733 -1.1201 -0.1326
C -0.3561 0.8808 -1.7276
N -1.7089 1.4114 -1.5134
C 0.3215 -1.1339 3.6115
H 0.7506 2.6039 -1.1441
H -2.1341 0.9865 -0.7002
H -1.2729 -1.0018 -2.1298
C 0.0203 0.0100 2.6378
H -0.2933 -1.0592 4.5232
H -1.8568 1.6031 -3.6584
C 0.7088 1.5546 -0.8403
H 0.8894 2.3757 1.1434
H -0.7109 1.6616 -4.9845
F 3.0689 1.1006 0.8864
N -0.7488 -2.5431 -0.1070
H 1.0628 -1.7545 1.0436
F 3.0034 -0.6896 2.0525
C 0.4206 1.5177 0.6618

Frequencies (harmonic, cm-1): 34, 40, 43, 61, 69, 92, 94, 117, 128, 159, 176, 181, 198, 213, 238, 249, 275, 289, 320, 322, 335, 368, 377, 382, 404, 411, 429, 469, 502, 508, 520, 537, 555, 566, 589, 622, 658, 682, 698, 720, 740, 775, 783, 810, 861, 884, 899, 942, 962, 969, 987, 1009, 1025, 1052, 1079, 1094, 1100, 1142, 1157, 1176, 1184, 1206, 1210, 1222, 1231, 1247, 1285, 1300, 1317, 1324, 1343, 1354, 1375, 1376, 1387, 1397, 1408, 1422, 1472, 1489, 1495, 1509, 1518, 1586, 1660, 1677, 1745, 1762, 1780, 2916, 2971, 3024, 3035, 3075, 3116, 3117, 3148, 3471, 3492, 3515, 3535, 3578, 3585, 3589, 3736
Zero-point energy: 7.889 eV
Entropy at 298.15 K (vibrations below 60 cm^-1 counted as 60): 625.5 J/(mol K)
Rotational constants (GHz): 0.478, 0.239, 0.199

## NN[C@H]1C[C@](N)(CO)C1, C5H13N3O

22
NN[C@H]1C[C@](N)(CO)C1
H 0.9460 -0.4078 -2.0376
H 2.1886 1.9389 -1.2110
O 1.8626 1.3946 -1.9372
C 0.4461 -1.1022 0.5203
N -3.2928 -0.4461 0.5434
N -2.0172 -0.8920 1.0029
H -3.3609 0.5393 0.7585
H -3.3562 -0.5347 -0.4684
C 1.6169 0.1293 -1.3670
H 2.5451 -0.4532 -1.2853
H 0.8707 -2.0084 0.0887
H -1.1951 -1.0578 -0.9449
H -0.7044 1.3949 -0.9037
H 0.4746 -1.1596 1.6083
C -0.4435 0.7942 -0.0358
H 1.5006 1.2784 1.7108
C 0.9997 0.2554 0.0146
H -0.7012 1.3275 0.8804
C -0.9531 -0.6600 0.0500
H -2.1071 -1.8847 1.1769
N 1.9179 1.0397 0.8214
H 2.7628 0.5144 1.0147

Frequencies (harmonic, cm-1): 66, 97, 149, 186, 262, 285, 300, 326, 330, 410, 426, 472, 523, 549, 644, 760, 836, 846, 862, 888, 941, 964, 977, 1021, 1040, 1081, 1098, 1123, 1149, 1177, 1198, 1204, 1225, 1261, 1285, 1314, 1330, 1364, 1375, 1402, 1450, 1468, 1492, 1496, 1516, 1653, 1682, 2968, 2972, 3053, 3060, 3086, 3117, 3134, 3421, 3491, 3517, 3560, 3585, 3760
Zero-point energy: 5.345 eV
Entropy at 298.15 K (vibrations below 60 cm^-1 counted as 60): 400.7 J/(mol K)
Rotational constants (GHz): 3.302, 0.884, 0.828

## NN[C@@H]1C[C@](N)(NS(=O)(=O)c2cccc(Cl)c2)[C@@H]2CCN[C@@H]21, C13H20ClN5O2S

42
NN[C@@H]1C[C@](N)(NS(=O)(=O)c2cccc(Cl)c2)[C@@H]2CCN[C@@H]21
H -0.1377 -2.9141 0.2926
H 3.7006 0.7307 0.4037
H -0.0913 0.3579 1.1711
H -1.8762 2.3772 0.3535
H -3.2708 -0.6216 -2.3718
H 2.0963 -2.0340 -1.0537
C -2.5239 0.7754 -0.9389
C -3.6427 1.4266 -2.9568
H 3.6504 -1.5034 0.6009
H -3.8573 3.5496 -3.2564
C 1.7440 0.7259 -0.4909
H 1.4297 -3.7157 0.4485
O -2.0860 -1.7223 -0.5458
N 1.1303 0.9903 2.4374
H -4.1399 1.1657 -3.8799
H -0.1401 0.2131 -2.3038
C 1.0173 -2.3550 2.0731
N 2.2884 -1.6092 2.1887
C -3.4903 2.7632 -2.6142
H 0.8736 1.8127 2.9656
H 0.1835 -1.7093 2.3467
O -2.5044 -0.2593 1.4245
N 0.3320 -0.6200 -1.9736
C -2.3659 2.1097 -0.5722
H -0.3311 -1.3832 -2.0395
H 1.0211 -3.1984 2.7613
Cl -2.6626 4.7547 -0.9900
C 0.7627 -0.4478 -0.6060
C 0.8954 -2.7775 0.6073
H 3.0050 -2.2427 2.5090
C 2.6887 0.4355 0.6833
S -1.9027 -0.4822 0.1479
C 2.6593 -1.1203 0.8459
N -0.3475 -0.1856 0.3379
H 1.2363 1.6841 -0.3859
H 3.1281 1.0028 2.5582
H 1.1889 0.1934 3.0650
H 2.3189 0.7402 -1.4165
C -3.1598 0.4227 -2.1213
C 1.6096 -1.6618 -0.1533
N 2.4230 1.2419 1.8693
C -2.8527 3.0899 -1.4207

Frequencies (harmonic, cm-1): 11, 25, 37, 68, 87, 111, 134, 169, 182, 194, 205, 245, 248, 267, 279, 287, 301, 314, 323, 346, 379, 400, 412, 437, 445, 466, 484, 502, 529, 534, 574, 591, 628, 647, 679, 695, 713, 749, 770, 777, 802, 804, 808, 825, 857, 880, 899, 903, 916, 934, 938, 945, 972, 996, 1002, 1014, 1023, 1030, 1058, 1064, 1090, 1100, 1100, 1111, 1135, 1144, 1151, 1170, 1180, 1192, 1208, 1219, 1241, 1257, 1272, 1294, 1297, 1313, 1316, 1321, 1330, 1335, 1349, 1371, 1372, 1386, 1389, 1399, 1443, 1463, 1481, 1498, 1501, 1504, 1523, 1524, 1622, 1628, 1634, 1670, 3045, 3050, 3059, 3062, 3070, 3090, 3108, 3118, 3123, 3196, 3203, 3214, 3220, 3240, 3450, 3478, 3491, 3560, 3571, 3574
Zero-point energy: 9.446 eV
Entropy at 298.15 K (vibrations below 60 cm^-1 counted as 60): 598.0 J/(mol K)
Rotational constants (GHz): 0.432, 0.167, 0.145

## NN[C@@H]1C[C@](N)(NS(=O)(=O)c2cccc(Cl)c2)[C@@H]2CCN[C@H]21, C13H20ClN5O2S

42
NN[C@@H]1C[C@](N)(NS(=O)(=O)c2cccc(Cl)c2)[C@@H]2CCN[C@H]21
O 3.2848 0.4736 -1.8783
C -0.5936 -1.0936 1.1547
O 2.4306 2.3770 -0.5191
C -1.2277 0.2865 1.2539
H -3.1673 -1.1258 0.0221
C -1.4835 1.3048 -3.6728
C 0.7985 1.1734 -2.1109
N 2.2374 0.9716 2.2539
S 2.2510 1.0842 -1.1047
C -0.0612 -3.2046 1.9319
N -1.2172 -2.3079 1.6591
C 0.6893 -0.9328 1.9458
H 0.0147 1.8003 0.2866
C 1.2925 0.3430 1.3613
H 2.5621 -0.7329 0.0525
N -3.3435 -0.1896 0.3752
H -1.6809 -2.0884 2.5330
H 1.8020 -2.5396 1.0007
C -0.8451 0.0833 -3.4702
H -1.2471 -0.8107 -3.9246
C 0.1858 2.4031 -2.3057
N -2.1938 0.6503 0.2356
H -4.0933 0.2264 -0.1576
C -0.9591 2.4517 -3.0928
Cl -1.7454 3.9680 -3.3426
C 0.3003 0.0095 -2.6904
H 2.5791 1.8314 1.8400
H -1.7395 0.3820 2.2136
C 0.0144 1.2191 1.2044
C 1.2505 -2.3443 1.9221
H 0.8022 -0.9333 -2.5272
N 1.8509 -0.0140 0.0302
H 0.4095 -0.6748 2.9727
H 1.8998 -2.5813 2.7625
H -0.3241 -1.2660 0.1040
H -2.3776 1.3711 -4.2745
H -1.7600 0.5155 -0.6762
H -0.0054 1.9297 2.0264
H 3.0381 0.3709 2.4060
H 0.5864 3.2936 -1.8450
H -0.0090 -3.9704 1.1595
H -0.2056 -3.7100 2.8849

Frequencies (harmonic, cm-1): 18, 27, 36, 55, 72, 110, 118, 137, 142, 159, 188, 193, 194, 227, 239, 276, 301, 305, 309, 327, 365, 373, 387, 397, 436, 442, 449, 466, 493, 527, 542, 563, 588, 602, 623, 672, 684, 690, 697, 791, 798, 801, 812, 836, 857, 866, 893, 924, 925, 930, 944, 965, 983, 998, 1000, 1015, 1021, 1036, 1053, 1068, 1100, 1104, 1110, 1120, 1147, 1151, 1170, 1182, 1183, 1190, 1204, 1231, 1234, 1268, 1274, 1279, 1291, 1304, 1309, 1323, 1331, 1336, 1341, 1355, 1370, 1381, 1409, 1414, 1434, 1446, 1464, 1492, 1497, 1499, 1502, 1519, 1623, 1628, 1666, 1667, 2986, 3027, 3047, 3058, 3063, 3100, 3102, 3118, 3154, 3195, 3209, 3217, 3220, 3413, 3445, 3488, 3505, 3558, 3575, 3588
Zero-point energy: 9.396 eV
Entropy at 298.15 K (vibrations below 60 cm^-1 counted as 60): 620.0 J/(mol K)
Rotational constants (GHz): 0.348, 0.195, 0.156

## NN[C@@H]1C[C@@H](/N=C/[C@H]2CC[C@@H](C=O)OC2)C[C@H]1O, C12H21N3O3

39
NN[C@@H]1C[C@@H](/N=C/[C@H]2CC[C@@H](C=O)OC2)C[C@H]1O
H -2.2570 1.2529 1.1915
H -0.2464 0.2225 2.1285
H -0.4647 -2.6830 -4.2501
N -0.3282 0.6789 -0.4626
H 1.5687 -2.1616 -2.8761
N -0.9624 -4.3299 -3.2813
C 0.3192 1.8556 3.3949
O 0.8742 0.3917 5.1993
H -0.1662 2.5840 4.0596
C -0.6360 -0.6561 -2.5110
H 0.8335 -1.4249 -0.0168
C -1.5825 1.8738 1.7776
C 0.3685 3.4315 1.6672
H -1.3559 0.5269 3.4673
C -0.6934 2.6999 0.8504
C 1.2446 1.0045 4.2295
H 2.1940 -3.6375 -1.1991
H -1.2945 3.4699 0.3529
H -0.1144 4.1722 2.3159
O 1.2580 -3.5784 -1.3997
H -0.2162 -4.5961 -2.6487
H 0.9963 0.7334 -2.0956
H -0.3793 -0.4208 -3.5466
H -1.0609 -2.4690 -1.4092
C -0.0422 1.8919 -0.2368
H -1.8376 -4.6109 -2.8621
O 1.1318 2.5361 2.4542
H 0.7035 2.4231 -0.8449
H -2.1883 2.5592 2.3758
C 1.2249 -1.1387 -0.9946
H -1.6504 -0.3083 -2.3351
C -0.7401 1.0048 2.7061
N -1.0074 -2.9071 -3.4253
C 0.9895 -2.2982 -1.9528
C -0.4947 -2.1605 -2.2931
C 0.3701 0.0163 -1.5520
H 1.0778 3.9491 1.0226
H 2.2906 0.9703 3.8782
H 2.2738 -0.8675 -0.8779

Frequencies (harmonic, cm-1): 7, 17, 32, 44, 69, 103, 112, 136, 164, 202, 212, 237, 248, 258, 280, 321, 339, 354, 375, 383, 406, 434, 452, 468, 502, 542, 574, 584, 608, 658, 749, 784, 815, 844, 852, 877, 891, 916, 943, 955, 957, 978, 990, 996, 1030, 1045, 1072, 1088, 1100, 1105, 1106, 1123, 1130, 1145, 1147, 1167, 1178, 1202, 1213, 1224, 1252, 1262, 1277, 1279, 1302, 1305, 1322, 1324, 1332, 1344, 1348, 1360, 1368, 1373, 1380, 1386, 1398, 1403, 1412, 1424, 1436, 1481, 1486, 1492, 1496, 1506, 1509, 1692, 1723, 1786, 2949, 2978, 2978, 2980, 2987, 2995, 3013, 3038, 3038, 3049, 3052, 3061, 3096, 3107, 3111, 3116, 3128, 3477, 3506, 3574, 3840
Zero-point energy: 9.191 eV
Entropy at 298.15 K (vibrations below 60 cm^-1 counted as 60): 573.4 J/(mol K)
Rotational constants (GHz): 0.741, 0.178, 0.160

## NN[C@@H]1C[C@H](/N=C/c2nn[nH]n2)[C@@H](B(O)O)C1, C7H14BN7O2

31
NN[C@@H]1C[C@H](/N=C/c2nn[nH]n2)[C@@H](B(O)O)C1
C 2.2875 -0.3037 -0.7234
H -0.0977 -1.1341 -2.2884
H 0.0219 1.8908 0.7559
N 3.9536 0.5577 -3.7322
H -4.0186 1.4297 2.0726
H -1.7052 -1.3914 1.8767
H 0.9000 1.0878 2.0513
H -1.1622 0.5365 3.1124
N 4.4804 -0.3893 -1.7892
C -1.2815 0.7427 2.0511
C 0.2563 -0.2068 0.3990
N 4.8901 0.0090 -2.9777
H -3.6000 2.7469 2.9481
H 2.7081 -0.8889 0.0983
H 0.6708 -1.0635 0.9493
N 1.0924 0.1231 -0.7391
C 3.1977 -0.0447 -1.8370
H 5.8394 -0.0948 -3.2934
H -1.4992 0.3446 -0.6282
O -0.6479 -1.9047 -2.1171
C -1.1862 -0.5202 -0.0256
H -2.9866 -0.3928 1.2319
C 0.0733 0.9769 1.3521
N -3.2985 1.8251 2.6674
C -1.9038 -0.4729 1.3214
H -2.2199 2.1985 0.9946
H -2.1173 -3.5407 -1.1971
O -2.1246 -2.8304 -0.5509
N 2.8623 0.5322 -3.0192
N -2.0591 1.9749 1.9729
B -1.3255 -1.7976 -0.9364

Frequencies (harmonic, cm-1): 21, 28, 36, 55, 69, 103, 112, 119, 155, 195, 228, 259, 294, 306, 328, 360, 410, 442, 462, 510, 539, 582, 599, 603, 649, 659, 678, 734, 764, 790, 806, 846, 855, 907, 927, 968, 987, 994, 1023, 1034, 1035, 1063, 1064, 1084, 1095, 1115, 1118, 1128, 1142, 1188, 1205, 1232, 1251, 1259, 1266, 1293, 1311, 1321, 1329, 1333, 1346, 1365, 1374, 1402, 1423, 1430, 1489, 1492, 1497, 1504, 1528, 1672, 1712, 2962, 2982, 3048, 3051, 3056, 3093, 3103, 3114, 3439, 3465, 3583, 3658, 3804, 3845
Zero-point energy: 6.801 eV
Entropy at 298.15 K (vibrations below 60 cm^-1 counted as 60): 546.1 J/(mol K)
Rotational constants (GHz): 0.797, 0.218, 0.184